Reaction thermochemistry (calculated, gas phase, 298.15 K, from a machine-learned potential, ±3 kJ/mol)

reaction	type	heat of reaction (kJ/mol)	Gibbs energy of reaction (kJ/mol)
O=[N+]([O-])c1cccc(S(=O)(=O)NCCl)c1 + chlorine, ClCl ⇌ O=[N+]([O-])c1cc(Cl)cc(S(=O)(=O)NCCl)c1 + hydrogen chloride, Cl	chlorination of the aromatic ring	-113.4	-110.5
C#CCCOS(=O)(=O)c1ccccc1 + methane, C ⇌ propyne, C#CC + CCOS(=O)(=O)c1ccccc1	exchange of groups with methane	3.8	-3.2
C#CCOS(=O)(=O)c1ccccc1 + chlorine, ClCl ⇌ C#CCOS(=O)(=O)c1cccc(Cl)c1 + hydrogen chloride, Cl	chlorination of the aromatic ring	-118.5	-115.5
C#CCc1cccc(S(=O)(=O)OC)c1 + nitric acid, O[N+](=O)[O-] ⇌ C#CCc1cccc(S(=O)(=O)OC)c1[N+](=O)[O-] + water, O	nitration of the aromatic ring with nitric acid	-86.5	-80.5
C=C(C)c1cccc(S(=O)(=O)OC)c1 + chlorine, ClCl ⇌ C=C(CCl)c1cccc(S(=O)(=O)OC)c1 + hydrogen chloride, Cl	chlorination of a saturated carbon	-111.6	-108.3
C=CCOS(=O)(=O)c1ccccc1 + chlorine, ClCl ⇌ C=CC(Cl)OS(=O)(=O)c1ccccc1 + hydrogen chloride, Cl	chlorination of a saturated carbon	-123.4	-117.9